**Reaction energies, computed (gas phase, 298.15 K, machine-learned potential, ±2 kJ/mol)**

reaction                                                                   heat of reaction (kJ/mol)  Gibbs energy of reaction (kJ/mol)
O=C1CCC1CCl + O (water) -> OC1(O)CCC1CCl                                   -28                        24
O=C1CCC1CCl + NO (hydroxylamine) -> ON=C1CCC1CCl + O (water)               -36                        -31
O=C1CCC1CCl + ClCl (chlorine) -> O=C1C(Cl)CC1CCl + Cl (hydrogen chloride)  -114                       -112
O=C1CCC1CCl + O (water) -> O=C1CCC1CO + Cl (hydrogen chloride)             19                         24